## Geometry and vibrations of NC[C@H]1C[C@H](Cl)C[C@H]1/C=C/c1ccc(F)nc1[C@H](O)c1nn[nH]n1, C15H18ClFN6O, computed (isolated molecules, Å, at the energy minimum)

42
NC[C@H]1C[C@H](Cl)C[C@H]1/C=C/c1ccc(F)nc1[C@H](O)c1nn[nH]n1 C15H18ClFN6O
C -2.906 0.286 1.060
N -1.025 1.853 1.541
N -2.264 2.346 -0.241
H 0.458 -1.013 -1.986
H 2.066 -2.669 1.217
C -4.438 -1.103 -1.908
C 2.644 0.224 -0.394
N -1.322 3.250 -0.159
C 3.403 -0.972 1.580
H -1.404 -2.370 -2.520
C -2.067 1.504 0.800
H -0.582 -1.255 0.872
H 1.268 -1.192 1.726
H 4.396 0.824 0.811
N -0.618 2.947 0.915
Cl 4.628 -2.220 1.978
C 0.525 -1.130 -0.908
H 3.100 2.625 0.994
O -4.162 0.630 1.575
H -4.786 0.532 0.841
H 2.911 0.500 -1.417
C 1.918 -1.148 -0.352
H 0.302 3.349 1.071
H -3.695 -2.280 -3.540
H 0.867 1.399 -0.446
H 2.605 3.030 -0.499
C 3.890 -0.068 0.440
C 2.073 -1.588 1.108
N 2.294 2.645 0.384
H -2.381 -0.308 1.812
H 4.610 -0.619 -0.164
N -4.255 -0.490 -0.768
F -5.673 -1.057 -2.404
H 1.362 0.974 1.165
C -1.952 -1.172 -0.826
C 1.741 1.303 0.197
C -3.033 -0.515 -0.229
C -3.461 -1.788 -2.610
C -2.201 -1.821 -2.039
H 3.270 -0.420 2.506
H 2.509 -1.829 -0.972
C -0.616 -1.193 -0.209

Harmonic vibrations (cm^-1): 2, 35, 46, 47, 58, 86, 89, 106, 126, 130, 154, 166, 176, 202, 225, 232, 271, 293, 309, 331, 350, 366, 372, 402, 422, 431, 462, 469, 492, 514, 568, 587, 602, 623, 652, 664, 692, 735, 745, 751, 765, 816, 823, 835, 841, 852, 860, 878, 895, 930, 934, 974, 984, 985, 993, 1006, 1037, 1046, 1068, 1075, 1086, 1093, 1114, 1132, 1141, 1155, 1164, 1181, 1196, 1209, 1216, 1232, 1254, 1271, 1275, 1284, 1293, 1303, 1312, 1316, 1322, 1333, 1340, 1342, 1348, 1378, 1398, 1402, 1419, 1425, 1433, 1459, 1494, 1496, 1501, 1501, 1509, 1552, 1630, 1642, 1662, 1698, 3017, 3043, 3056, 3057, 3064, 3070, 3102, 3107, 3119, 3126, 3131, 3168, 3194, 3231, 3480, 3499, 3584, 3689
Zero-point energy: 9.102 eV
Entropy at 298.15 K (vibrations below 60 cm^-1 counted as 60): 641.4 J/(mol K)
Rotational constants (GHz): 0.362, 0.125, 0.106